## Computed geometry (gas phase, Å, at the energy minimum)

### C=C[C@H]([SiH3])N/C=C/OC(F)(F)F, C6H10F3NOSi

Rotational constants (GHz): 1.840, 0.330, 0.301

22
C=C[C@H]([SiH3])N/C=C/OC(F)(F)F C6H10F3NOSi
H 1.5114 -2.1722 0.2241
H -0.4387 3.1930 0.4298
C -1.2359 -0.2040 0.6363
H -2.2119 -0.5563 3.1684
Si -2.7162 -0.4857 1.7798
H -1.5331 2.2065 -0.6846
C 0.7951 -1.4080 -0.0447
N -0.3140 -1.3206 0.7795
F 3.5634 0.3429 -1.0294
H 0.0483 1.2023 1.7447
C -0.8760 2.2391 0.1758
O 2.0959 -1.0526 -1.9592
F 3.9262 -0.5225 -2.9671
F 2.4327 1.0121 -2.7244
H -3.6557 0.6404 1.6458
H -1.6300 -0.2269 -0.3863
C 1.0038 -0.6967 -1.1532
C 2.9853 -0.0671 -2.1598
C -0.6200 1.1450 0.8912
H -3.3825 -1.7568 1.4413
H 0.3841 0.0977 -1.5343
H -0.1321 -1.6094 1.7264

### C=C[C@H]([SiH3])N/C=C\OC(F)(F)F, C6H10F3NOSi

Rotational constants (GHz): 1.500, 0.346, 0.322

22
C=C[C@H]([SiH3])N/C=C\OC(F)(F)F C6H10F3NOSi
H 1.6892 0.4559 -3.0708
C 0.5072 0.7911 0.9924
F -2.3935 3.5329 1.5137
F -2.7540 1.5277 2.1817
C 1.7128 -0.8237 -1.4043
C 1.1378 -1.2968 -0.0990
H 0.1572 -3.6086 1.0682
N 0.1205 -0.4344 0.4826
H -0.7416 -0.3940 -0.0406
H 1.4998 0.8359 1.4173
O -1.4939 1.8467 0.3749
H 0.0291 2.8206 1.4766
C -2.5437 2.2728 1.0977
H 1.3040 -3.8943 -1.0371
Si 0.3906 -3.0291 -0.2664
H -0.8908 -2.8927 -0.9874
H 2.5642 -1.3875 -1.7715
C 1.2355 0.1887 -2.1281
C -0.2558 1.8828 1.0329
H 1.9495 -1.3859 0.6312
F -3.6179 2.2113 0.3315
H 0.3936 0.7805 -1.7953

### C=C[C@H]([SiH3])N/C=C/Oc1ccccc1, C11H15NOSi

Rotational constants (GHz): 1.650, 0.245, 0.222

29
C=C[C@H]([SiH3])N/C=C/Oc1ccccc1 C11H15NOSi
C -0.0018 -1.6616 -4.4517
H -1.5585 1.4772 1.7967
H 2.4864 0.2613 -3.2029
H -0.8006 -2.1256 1.3655
C 1.6833 1.0429 1.7188
H -2.5307 1.4729 4.5106
H 0.5293 2.7847 1.7636
H 1.7772 -0.8142 -5.3152
H 1.1266 0.0150 -1.1552
C 1.1763 -0.9173 -4.4235
N -0.8156 -0.3326 2.4494
H -0.8291 3.1700 4.2795
O -1.1803 -1.3766 -1.0400
H -0.9840 0.5263 -0.1917
C 0.8056 -0.4416 -2.0805
H 2.5773 1.5535 1.3929
H -0.2430 0.9808 5.1044
C 0.5503 1.7120 1.9259
Si -1.1182 1.7267 4.1761
C -0.7773 -1.7943 -3.3105
C 1.5711 -0.3130 -3.2384
C -0.9710 -0.5317 0.0331
C -0.8335 -1.0502 1.2540
H 1.7398 -0.0287 1.8560
C -0.3706 -1.1820 -2.1267
H -0.3193 -2.1381 -5.3684
C -0.7375 1.1147 2.4259
H -1.6957 -2.3631 -3.3134
H -0.2564 -0.7676 3.1655

### C=C[C@H]([SiH3])N/C=C/[SiH3], C5H13NSi2

Rotational constants (GHz): 2.727, 0.604, 0.538

21
C=C[C@H]([SiH3])N/C=C/[SiH3] C5H13NSi2
H 1.4345 -0.8286 0.0794
C 0.0068 0.7805 -1.6514
C -1.7122 -1.4545 0.6656
H -0.9516 3.0807 -2.6771
H -2.4308 -2.2528 0.5580
H -2.0905 -0.4442 0.7388
N 0.2404 0.7017 0.7753
Si 1.5644 -0.9135 2.5085
C -0.1162 1.2968 -0.4131
H 2.8491 -0.1903 2.5081
H -0.0566 -2.7303 0.5874
H -0.5003 2.3022 -0.2771
C -0.4053 -1.7071 0.6805
H -1.4789 1.1089 -3.9482
H 0.3647 -0.2381 -1.7568
H 1.7948 -2.3494 2.7527
H 0.7187 2.0021 -4.0240
H -0.1580 1.1037 1.6053
Si -0.4378 1.7698 -3.1315
H 0.6892 -0.3631 3.5648
C 0.6756 -0.6743 0.8548

### C=C[C@H]([SiH3])N/C=C\[SiH3], C5H13NSi2

Rotational constants (GHz): 2.176, 0.688, 0.615

21
C=C[C@H]([SiH3])N/C=C\[SiH3] C5H13NSi2
C -0.3668 0.3171 1.4627
Si 2.3380 -1.3484 -1.0075
H 2.2497 1.7293 -1.3719
C 1.4906 0.0909 -0.1146
C 0.1587 1.7642 -1.4402
Si -2.9555 -0.7371 0.9444
H 2.1576 0.3696 0.7087
H 3.4919 -0.8482 -1.7796
H 1.3510 -1.9512 -1.9262
H -1.9539 0.8614 2.6581
H 0.1204 2.6070 -2.1140
H -0.3635 -0.8666 -0.1785
N 0.2603 -0.4123 0.4728
H -2.5389 -0.9796 -0.4596
C 1.3270 1.2754 -1.0247
H -3.1791 -2.0613 1.5626
C -1.6693 0.2583 1.8052
H -4.2437 -0.0169 0.9297
H -0.7822 1.3467 -1.1085
H 2.7880 -2.3538 -0.0283
H 0.3196 0.9556 2.0095

### C=C[C@H]([SiH3])N/C=C/[Si](C)(C)C, C8H19NSi2

Rotational constants (GHz): 1.493, 0.335, 0.314

30
C=C[C@H]([SiH3])N/C=C/[Si](C)(C)C C8H19NSi2
H 1.2892 -1.9744 -2.6565
H -0.7931 -0.5392 -0.6974
C -1.9345 1.6454 0.2854
H 2.5525 -0.8817 -2.0966
C 0.1376 0.4367 0.8960
C 0.5580 -3.5531 0.0988
H -2.4877 2.2761 -1.7481
H 3.4554 -2.3668 0.9780
Si 1.3313 -1.8721 -0.1793
C 0.0556 -0.5481 -0.0177
H -2.4542 3.8825 1.7611
H -0.4405 2.2370 1.6338
C -1.6464 2.2481 -1.0632
H 0.1447 -3.6308 1.1050
C 2.0644 -1.8373 -1.9004
H -0.3503 3.1944 -2.4204
H 2.3095 -1.6395 2.0997
H -2.4201 0.6742 0.1359
H 1.2877 -4.3541 -0.0314
Si -3.1775 2.7020 1.2428
C 2.6895 -1.5958 1.0779
H 3.1759 -0.6294 0.9368
H 0.9816 0.4864 1.5760
C -0.4756 2.7571 -1.4414
H -4.2650 3.1427 0.3488
H -0.2555 -3.7269 -0.6079
N -0.7862 1.4350 1.1370
H -3.7357 1.9336 2.3707
H 2.8030 -2.6296 -2.0341
H 0.3866 2.7274 -0.7893